**Car of single atoms of N, N26, calculated**

Start (Å):
N -4.73 0.04 0.04
N -3.28 0.03 -0.07
N -2.02 0.06 -0.05
N -0.51 -0.08 -0.01
N 0.91 0.01 0.08
N 2.13 0.03 0.04
N 3.61 0.04 -0.00
N 4.78 0.21 -0.01
N 4.63 1.79 -0.01
N 3.54 1.89 -0.01
N 2.28 2.03 -0.03
N 1.70 3.16 -0.02
N 0.56 3.75 -0.02
N -0.88 3.76 0.05
N -2.00 3.49 -0.00
N -2.63 2.25 -0.08
N -3.81 1.85 -0.04
N -4.72 1.37 -0.05
N -1.53 -1.42 0.09
N -4.12 -1.40 0.03
N -3.46 -2.54 0.03
N -2.11 -2.43 0.05
N 4.07 -1.42 0.01
N 1.63 -1.36 -0.05
N 2.29 -2.55 -0.04
N 3.43 -2.51 0.07

Relaxed: N6, 2 N3 and 7 N2
Energy released: 61.0 eV, ±2%

Heated to 2200 K, 1.5 ps at each temperature: 2 N3 and 10 N2